Bond dissociation enthalpy by substituent, computed (gas phase, 298.15 K, from a machine-learned potential, ±2 kJ/mol)

substituent	molecule	product	bond dissociation enthalpy (kJ/mol)
vinyl	C=CCOC(=O)C(O)S(C)(=O)=O	C=C[CH]OC(=O)C(O)S(C)(=O)=O + [H]	355
phenyl	CS(=O)(=O)C(O)C(=O)OCc1ccccc1	CS(=O)(=O)C(O)C(=O)O[CH]c1ccccc1 + [H]	366
ethynyl	C#CCOC(=O)C(O)S(C)(=O)=O	C#C[CH]OC(=O)C(O)S(C)(=O)=O + [H]	372
formyl	CS(=O)(=O)C(O)C(=O)OCC=O	CS(=O)(=O)C(O)C(=O)O[CH]C=O + [H]	380
acetyl	CC(=O)COC(=O)C(O)S(C)(=O)=O	CC(=O)[CH]OC(=O)C(O)S(C)(=O)=O + [H]	385
cyano	CS(=O)(=O)C(O)C(=O)OCC#N	CS(=O)(=O)C(O)C(=O)O[CH]C#N + [H]	387
methylthio	CSCOC(=O)C(O)S(C)(=O)=O	CS[CH]OC(=O)C(O)S(C)(=O)=O + [H]	397
carboxy	CS(=O)(=O)C(O)C(=O)OCC(=O)O	CS(=O)(=O)C(O)C(=O)O[CH]C(=O)O + [H]	400
methoxycarbonyl	COC(=O)COC(=O)C(O)S(C)(=O)=O	COC(=O)[CH]OC(=O)C(O)S(C)(=O)=O + [H]	400
carbamoyl	CS(=O)(=O)C(O)C(=O)OCC(N)=O	CS(=O)(=O)C(O)C(=O)O[CH]C(N)=O + [H]	402
dimethylamino	CN(C)COC(=O)C(O)S(C)(=O)=O	CN(C)[CH]OC(=O)C(O)S(C)(=O)=O + [H]	411
mercapto	CS(=O)(=O)C(O)C(=O)OCS	CS(=O)(=O)C(O)C(=O)O[CH]S + [H]	411
cyclopropyl	CS(=O)(=O)C(O)C(=O)OCC1CC1	CS(=O)(=O)C(O)C(=O)O[CH]C1CC1 + [H]	412
amino	CS(=O)(=O)C(O)C(=O)OCN	CS(=O)(=O)C(O)C(=O)O[CH]N + [H]	413
methoxy	COCOC(=O)C(O)S(C)(=O)=O	CO[CH]OC(=O)C(O)S(C)(=O)=O + [H]	414
methyl	CCOC(=O)C(O)S(C)(=O)=O	C[CH]OC(=O)C(O)S(C)(=O)=O + [H]	415
ethyl	CCCOC(=O)C(O)S(C)(=O)=O	CC[CH]OC(=O)C(O)S(C)(=O)=O + [H]	415
hydroxy	CS(=O)(=O)C(O)C(=O)OCO	CS(=O)(=O)C(O)C(=O)O[CH]O + [H]	416
chloro	CS(=O)(=O)C(O)C(=O)OCCl	CS(=O)(=O)C(O)C(=O)O[CH]Cl + [H]	417
benzyl	CS(=O)(=O)C(O)C(=O)OCCc1ccccc1	CS(=O)(=O)C(O)C(=O)O[CH]Cc1ccccc1 + [H]	417
isopropyl	CC(C)COC(=O)C(O)S(C)(=O)=O	CC(C)[CH]OC(=O)C(O)S(C)(=O)=O + [H]	417
tert-butyl	CC(C)(C)COC(=O)C(O)S(C)(=O)=O	CC(C)(C)[CH]OC(=O)C(O)S(C)(=O)=O + [H]	418
acetamido	CC(=O)NCOC(=O)C(O)S(C)(=O)=O	CC(=O)N[CH]OC(=O)C(O)S(C)(=O)=O + [H]	419
bromo	CS(=O)(=O)C(O)C(=O)OCBr	CS(=O)(=O)C(O)C(=O)O[CH]Br + [H]	421
H	COC(=O)C(O)S(C)(=O)=O	[CH2]OC(=O)C(O)S(C)(=O)=O + [H]	422
nitro	CS(=O)(=O)C(O)C(=O)OC[N+](=O)[O-]	CS(=O)(=O)C(O)C(=O)O[CH][N+](=O)[O-] + [H]	422
acetoxy	CC(=O)OCOC(=O)C(O)S(C)(=O)=O	CC(=O)O[CH]OC(=O)C(O)S(C)(=O)=O + [H]	424
trifluoromethyl	CS(=O)(=O)C(O)C(=O)OCC(F)(F)F	CS(=O)(=O)C(O)C(=O)O[CH]C(F)(F)F + [H]	425
methylsulfonyl	CS(=O)(=O)COC(=O)C(O)S(C)(=O)=O	CS(=O)(=O)[CH]OC(=O)C(O)S(C)(=O)=O + [H]	426
hydroxymethyl	CS(=O)(=O)C(O)C(=O)OCCO	CS(=O)(=O)C(O)C(=O)O[CH]CO + [H]	427
aminomethyl	CS(=O)(=O)C(O)C(=O)OCCN	CS(=O)(=O)C(O)C(=O)O[CH]CN + [H]	428
fluoro	CS(=O)(=O)C(O)C(=O)OCF	CS(=O)(=O)C(O)C(=O)O[CH]F + [H]	430